Distorted molecules: calculated forces (nN, ±0.014) and positions (pm); atoms in the order of the SMILES, hydrogens last

C=C(CO/C=C/C(N)=O)C(C)(C)C

Energy above the relaxed shape: 330 zJ

atom,Fx (nN),Fy (nN),Fz (nN),x (pm),y (pm),z (pm)
C1,-3.008,1.058,-1.802,169.0,-83.9,-86.1
C2,3.870,-1.035,0.106,94.5,24.5,-51.0
C3,1.426,3.875,-0.367,116.3,72.5,90.8
O4,0.715,1.966,-1.598,170.4,-20.1,183.6
C5,0.180,-4.504,2.952,86.3,-109.4,228.7
C6,7.541,-1.101,4.707,-43.6,-135.4,193.1
C7,-3.175,0.338,-0.696,-100.3,-244.2,271.1
N8,-0.682,-6.982,5.328,-233.1,-258.8,235.9
O9,0.198,0.379,-0.889,-50.1,-310.3,360.5
C10,2.324,-4.180,-1.971,10.0,116.6,-140.9
C11,4.971,-6.295,7.890,23.4,70.4,-296.0
C12,-1.136,0.987,2.253,50.5,259.3,-130.9
C13,-5.167,-2.729,-8.410,-128.8,99.2,-96.8
H14,0.607,0.015,1.147,221.8,-145.3,-17.4
H15,0.178,0.479,-0.019,159.8,-128.5,-184.7
H16,-0.925,-2.993,-0.311,182.9,167.8,93.7
H17,-1.553,-0.031,0.917,25.3,113.3,128.8
H18,-2.648,2.204,-2.613,143.1,-177.3,307.2
H19,-2.956,1.904,-3.106,-86.2,-76.9,122.5
H20,1.534,3.980,-1.297,-276.2,-352.0,270.6
H21,-0.877,1.597,-3.021,-274.7,-220.7,158.0
H22,0.363,2.478,0.045,-5.5,-39.5,-305.6
H23,-4.592,4.663,-4.731,-30.9,128.7,-352.6
H24,-0.684,-0.045,-0.299,130.6,78.8,-319.6
H25,0.176,-0.001,-2.580,35.4,295.4,-23.6
H26,2.439,0.427,-0.130,151.4,268.7,-158.6
H27,-0.559,0.556,0.627,-4.8,315.7,-205.6
H28,0.952,-2.153,2.795,-189.3,164.3,-175.7
H29,1.254,3.221,0.143,-167.0,-11.4,-109.1
H30,-0.767,1.924,4.931,-157.0,129.1,-4.6

C#CC/N=C(\CCOC)OC

Energy above the relaxed shape: 63 zJ

atom,Fx (nN),Fy (nN),Fz (nN),x (pm),y (pm),z (pm)
C1,0.317,-2.249,-7.494,182.8,-6.2,-349.3
C2,-0.081,2.000,5.070,174.2,30.2,-238.0
C3,1.326,0.129,-1.215,167.9,76.6,-98.8
N4,-2.770,-2.576,2.045,158.6,-33.1,-8.2
C5,0.783,0.953,-1.318,42.9,-87.6,8.0
C6,-0.110,1.502,1.111,-87.5,-58.7,-63.5
C7,3.730,-1.906,-0.576,-183.5,24.7,25.4
O8,-0.014,0.576,-0.176,-121.2,147.7,48.9
C9,-2.458,-1.908,0.348,-197.7,227.7,135.3
O10,0.772,-0.712,-0.070,23.0,-188.7,93.9
C11,0.769,1.545,3.357,138.1,-229.5,166.0
H12,-0.057,0.527,2.232,187.6,-36.5,-455.1
H13,-0.671,0.535,0.321,89.0,149.1,-89.4
H14,-0.053,0.553,-0.403,262.5,124.1,-73.5
H15,-0.106,-0.461,0.004,-135.4,-151.7,-90.2
H16,0.310,0.138,-0.699,-70.4,-1.5,-152.9
H17,-0.478,-0.059,1.337,-196.9,-32.7,115.1
H18,-2.483,0.662,-1.116,-274.6,33.8,-25.3
H19,0.761,1.253,-0.019,-149.6,320.9,150.3
H20,1.390,0.059,0.331,-301.8,242.7,95.5
H21,0.054,0.477,-0.240,-208.8,175.4,232.0
H22,-0.653,-1.879,-1.029,173.9,-140.9,228.2
H23,-0.232,-0.108,-0.890,223.3,-258.8,106.3
H24,-0.048,0.951,-0.905,109.1,-312.6,233.6

NC(=O)[C@H]1C=CCCC1

Energy above the relaxed shape: 79 zJ

atom,Fx (nN),Fy (nN),Fz (nN),x (pm),y (pm),z (pm)
N1,-5.446,4.271,1.338,45.7,-209.2,-124.3
C2,2.432,-2.200,-0.873,-49.1,-111.4,-154.5
O3,0.097,-0.211,-0.648,-86.2,-88.8,-267.6
C4,-3.224,3.238,3.220,-102.4,-35.3,-41.8
C5,0.001,-1.406,0.066,-67.9,-82.1,98.2
C6,-0.362,1.014,-2.945,18.3,-19.5,179.9
C7,-0.196,0.786,1.495,90.2,106.9,137.1
C8,2.038,-2.088,0.668,72.5,139.1,-11.2
C9,0.759,-3.766,-4.284,-68.5,119.0,-53.1
H10,1.267,-0.317,2.415,80.1,-213.0,-33.7
H11,2.931,-2.680,-4.340,89.8,-248.1,-197.5
H12,1.375,0.012,0.037,-213.9,-43.2,-52.2
H13,0.536,1.031,-0.161,-116.0,-176.4,130.7
H14,0.211,-0.580,1.738,40.1,-59.5,274.7
H15,0.383,-0.880,-0.429,50.3,192.3,197.3
H16,-0.614,0.101,-0.364,196.7,98.8,165.6
H17,-1.137,1.045,0.173,142.7,70.9,-66.3
H18,0.894,1.474,-0.195,100.2,239.5,-31.3
H19,-2.003,1.422,1.892,-134.3,175.3,4.3
H20,0.059,-0.270,1.197,-82.3,147.6,-160.0

FC(F)C[C@H](Br)c1ccco1

Energy above the relaxed shape: 1151 zJ

atom,Fx (nN),Fy (nN),Fz (nN),x (pm),y (pm),z (pm)
F1,-0.223,-1.075,-2.234,-187.4,250.4,-144.6
C2,2.828,-0.452,6.058,-191.8,217.5,-18.5
F3,1.880,0.050,0.178,-188.5,339.7,48.6
C4,-1.698,3.324,-0.280,-69.9,117.8,34.5
C5,1.874,8.774,-4.787,-74.4,-25.8,-41.4
Br6,-1.309,-1.995,0.451,-240.4,-99.5,1.3
C7,-25.735,18.856,20.070,53.1,-98.5,-22.1
C8,21.466,-17.075,-13.897,111.0,-169.5,-88.4
C9,7.045,-8.385,-18.458,223.3,-212.2,4.1
C10,11.556,-7.502,22.726,183.3,-168.3,110.3
O11,-9.077,7.114,-2.478,76.8,-111.6,120.3
H12,-1.943,-1.871,-1.910,-282.4,185.3,27.2
H13,-0.274,-1.299,-0.716,20.9,179.0,15.6
H14,-0.570,-1.525,-3.196,-74.8,124.8,150.6
H15,0.112,-2.007,5.638,-78.8,10.0,-165.6
H16,-0.228,-0.852,-5.001,126.5,-154.5,-187.0
H17,-3.308,2.569,3.398,312.2,-274.9,-45.4
H18,-2.394,3.350,-5.561,235.5,-217.3,226.0

CS[C@H]1CC[C@@H](CO)C1=O

Energy above the relaxed shape: 875 zJ

atom,Fx (nN),Fy (nN),Fz (nN),x (pm),y (pm),z (pm)
C1,-3.079,-19.195,7.223,-152.4,38.4,261.3
S2,2.560,0.940,1.874,-154.7,-88.2,119.5
C3,-4.473,1.695,-1.354,38.0,-102.9,97.0
C4,14.836,20.411,-4.987,48.3,-203.4,-15.1
C5,-3.123,1.732,8.932,25.0,-115.6,-152.9
C6,-2.328,-1.035,-6.846,75.8,25.6,-108.9
C7,-9.542,-2.579,0.185,9.9,143.4,-188.6
O8,2.360,1.480,5.881,54.9,266.7,-158.1
C9,5.343,10.208,7.970,55.2,29.5,31.8
O10,-3.062,-9.408,-5.151,83.0,149.4,101.3
H11,-2.094,1.303,0.440,-252.7,29.0,292.1
H12,5.630,13.553,-5.303,-121.9,114.3,220.6
H13,-0.954,3.591,-3.219,-96.7,-23.9,347.5
H14,-0.811,-0.653,0.553,100.5,-110.1,185.3
H15,-1.991,-1.663,0.073,162.8,-207.5,-20.5
H16,-8.792,-17.711,2.059,10.6,-282.9,-4.6
H17,2.237,-2.533,-4.703,78.1,-149.0,-230.8
H18,-0.377,0.190,-1.645,-83.0,-113.1,-157.9
H19,2.792,-0.763,1.606,171.4,43.4,-152.3
H20,2.102,-0.518,3.292,-12.7,134.6,-303.4
H21,2.902,0.512,-1.783,-103.8,132.4,-144.7
H22,-0.137,0.440,-5.093,63.7,262.6,-50.8

CC[C@H](Cl)C(C)=O

Energy above the relaxed shape: 596 zJ

atom,Fx (nN),Fy (nN),Fz (nN),x (pm),y (pm),z (pm)
C1,-3.592,-6.388,-16.838,105.1,-175.6,-8.4
C2,3.672,-0.902,17.881,94.6,-70.1,74.5
C3,1.567,5.025,-5.184,34.2,52.2,43.5
Cl4,0.271,-1.304,-0.593,43.5,184.7,167.1
C5,7.412,18.305,-8.228,-112.4,33.0,11.9
C6,7.462,-0.171,-1.552,-170.4,155.9,-80.4
O7,-9.947,-14.492,5.245,-173.0,-54.0,41.0
H8,4.569,0.865,2.214,-6.6,-201.4,-62.6
H9,-2.310,-1.634,4.339,169.9,-142.3,-113.5
H10,0.698,0.349,1.090,138.9,-274.0,19.7
H11,2.632,2.168,-3.991,31.7,-116.3,178.6
H12,-2.809,0.726,-0.497,202.6,-57.5,116.8
H13,-3.008,-0.055,2.643,98.6,87.8,-50.9
H14,-3.230,0.257,0.079,-272.5,147.5,-94.1
H15,-1.772,-2.356,0.051,-127.6,257.8,-50.1
H16,-1.617,-0.392,3.342,-119.7,146.2,-187.8